## Calculated reaction thermochemistry (gas phase, 298.15 K, machine-learned potential, ±3 kJ/mol)

reaction: type; ΔH (kJ/mol); Gibbs energy of reaction (kJ/mol)
- N#CCSCC(F)(F)F + C ⇌ CC(F)(F)F + CSCC#N: exchange of groups with methane; -4.9; -13.4